Bonds broken and formed, calculated (isolated molecules, 298.15 K, bond dissociation enthalpies in kJ/mol, ±2 kJ/mol)

N#CCCN=CC1CCC1 + CCl -> CCC#N + ClCN=CC1CCC1
Broken: C-C in N#CCCN=CC1CCC1 305, C-Cl in CCl 350
Formed: C-C in CCC#N 350, C-Cl in ClCN=CC1CCC1 301
ΔH = 655 - 651 = 4 kJ/mol

N#CCCN=C[N+](=O)[O-] + ClCl -> O=[N+]([O-])C=NCCl + N#CCCl
Broken: C-C in N#CCCN=C[N+](=O)[O-] 288, Cl-Cl in ClCl 242
Formed: C-Cl in O=[N+]([O-])C=NCCl 283, C-Cl in N#CCCl 297
ΔH = 530 - 580 = -50 kJ/mol

N#CCN=CCF + OO -> N#CO + OCN=CCF
Broken: C-C in N#CCN=CCF 437, O-O in OO 210
Formed: C-O in N#CO 492, C-O in OCN=CCF 354
ΔH = 647 - 846 = -199 kJ/mol

N#CCN=CCN + C -> CC#N + CN=CCN
Broken: C-C in N#CCN=CCN 444, C-H in C 438
Formed: C-C in CC#N 512, C-H in CN=CCN 375
ΔH = 882 - 887 = -5 kJ/mol

N#CCN=Cc1ccc(C(F)(F)F)cc1 + OO -> ON=Cc1ccc(C(F)(F)F)cc1 + N#CCO
Broken: N-C in N#CCN=Cc1ccc(C(F)(F)F)cc1 279, O-O in OO 210
Formed: N-O in ON=Cc1ccc(C(F)(F)F)cc1 265, C-O in N#CCO 348
ΔH = 489 - 613 = -124 kJ/mol

N#Cc1ccc(C=NCC2CO2)cc1 + Cl -> N#Cc1ccc(C=NC(Cl)C2CO2)cc1 + [H][H]
Broken: C-H in N#Cc1ccc(C=NCC2CO2)cc1 333, Cl-H in Cl 431
Formed: C-Cl in N#Cc1ccc(C=NC(Cl)C2CO2)cc1 268, H-H in [H][H] 435
ΔH = 764 - 703 = 61 kJ/mol